A molecule relaxed and distorted, calculated positions (bohr). Atoms in the order of the SMILES, hydrogens last

C[S@@](=O)[C@@H]1C(=O)OC[C@@H]1c1ccco1

Relaxed:
24
positions
C -5.040 -2.637 2.256
S -2.839 -0.268 1.249
O -1.837 0.960 3.561
C -0.354 -2.390 0.123
C 0.679 -3.985 2.278
O -0.246 -5.853 3.162
O 2.873 -3.000 3.098
C 3.472 -0.713 1.761
C 1.974 -0.863 -0.705
C 1.502 1.629 -1.899
C 1.309 4.029 -1.013
C 0.753 5.584 -3.159
C 0.647 4.009 -5.170
O 1.101 1.583 -4.445
H -5.641 -3.736 0.623
H -6.636 -1.601 3.034
H -4.177 -3.844 3.676
H -1.176 -3.566 -1.348
H 2.878 0.880 2.915
H 5.500 -0.679 1.465
H 3.020 -2.028 -2.051
H 1.474 4.608 0.927
H 0.469 7.595 -3.185
H 0.298 4.289 -7.149

0.0122 hartree higher:
24
positions
C -5.066 -2.662 2.248
S -2.853 -0.205 1.222
O -1.860 0.933 3.582
C -0.370 -2.397 0.116
C 0.649 -3.970 2.288
O -0.188 -5.800 3.174
O 2.918 -2.912 3.091
C 3.469 -0.733 1.800
C 2.008 -0.903 -0.719
C 1.460 1.632 -1.891
C 1.316 3.968 -1.012
C 0.708 5.549 -3.155
C 0.661 4.034 -5.165
O 1.134 1.549 -4.445
H -5.659 -3.741 0.600
H -6.630 -1.554 3.106
H -4.200 -3.844 3.678
H -1.123 -3.603 -1.374
H 2.974 0.880 2.926
H 5.428 -0.677 1.445
H 2.990 -2.042 -2.070
H 1.507 4.534 0.946
H 0.472 7.644 -3.171
H 0.313 4.256 -7.145